Effects of one substituent, computed (gas phase, 298.15 K, ±2 kJ/mol):

Bond dissociation enthalpy

substituent	molecule	product	bond dissociation enthalpy (kJ/mol)
2-furyl	OOCc1ccco1	[O]O + [CH2]c1ccco1	225
4-cyanophenyl	N#Cc1ccc(COO)cc1	[CH2]c1ccc(C#N)cc1 + [O]O	236
isopropenyl	C=C(C)COO	[CH2]C(=C)C + [O]O	237
phenyl	OOCc1ccccc1	[O]O + [CH2]c1ccccc1	242
methylthio	CSCOO	[CH2]SC + [O]O	268
mercapto	OOCS	[O]O + [CH2]S	272
carboxy	O=C(O)COO	[CH2]C(=O)O + [O]O	274
cyclopropyl	OOCC1CC1	[O]O + [CH2]C1CC1	283
acetamido	CC(=O)NCOO	[CH2]NC(C)=O + [O]O	283
ethyl	CCCOO	[CH2]CC + [O]O	294
cyanomethyl	N#CCCOO	[CH2]CC#N + [O]O	296
methoxymethyl	COCCOO	[CH2]COC + [O]O	298

substituent	molecule	product	bond dissociation enthalpy (kJ/mol)
dimethylphosphino	CP(C)C(O)CCCl	CP(C)C([O])CCCl + [H]	403
H	OCCCCl	[O]CCCCl + [H]	440
fluoro	OC(F)CCCl	[O]C(F)CCCl + [H]	441
4-cyanophenyl	N#Cc1ccc(C(O)CCCl)cc1	N#Cc1ccc(C([O])CCCl)cc1 + [H]	447
hydroxymethyl	OCC(O)CCCl	[O]C(CO)CCCl + [H]	449
acetyl	CC(=O)C(O)CCCl	CC(=O)C([O])CCCl + [H]	451
carboxymethyl	O=C(O)CC(O)CCCl	[O]C(CCCl)CC(=O)O + [H]	456

Imine formation with methylamine with CN

substituent	molecule	product	reaction enthalpy (kJ/mol)
cyano	N#CC(=O)CCl	CN=C(C#N)CCl + O	-42
H	O=CCCl	CN=CCCl + O	-27
carboxy	O=C(O)C(=O)CCl	CN=C(CCl)C(=O)O + O	-16
cyanomethyl	N#CCC(=O)CCl	CN=C(CCl)CC#N + O	-12
allyl	C=CCC(=O)CCl	C=CCC(CCl)=NC + O	-11
methyl	CC(=O)CCl	CN=C(C)CCl + O	-8
aminomethyl	NCC(=O)CCl	CN=C(CN)CCl + O	-6
4-methylphenyl	Cc1ccc(C(=O)CCl)cc1	CN=C(CCl)c1ccc(C)cc1 + O	-3
2-thienyl	O=C(CCl)c1cccs1	CN=C(CCl)c1cccs1 + O	-2